**Reaction energies, computed (gas phase, 298.15 K, machine-learned potential, ±0.6 kcal/mol)**

| reaction | type | heat of reaction (kcal/mol) | ΔG (kcal/mol) |
| --- | --- | --- | --- |
| O=CCC=CCC(=O)O + [H][H] (hydrogen) ⇌ O=CCCCCC(=O)O | hydrogenation of the C=C bond | -29.9 | -20.0 |
| O=CCC=CCC(=O)O + CN (methylamine) ⇌ CNC(=O)CC=CCC=O + O (water) | condensation of the acid with methylamine | -9.2 | -7.8 |